**Calculated conformers (gas phase, atoms numbered as in the SMILES, hydrogens last, ±0.004 eV)**

N/C=C\C=C\c1ccc(N)cc1

conformer,shape,energy above the lowest (eV)
1,H13-N1-C2-C3 -155°; C2-C3-C4-C5 178°; C4-C5-C6-C7 -5°; C8-C9-N10-H21 156°,0.000
2,H13-N1-C2-C3 -153°; C2-C3-C4-C5 -30°; C4-C5-C6-C7 -16°; C8-C9-N10-H21 28°,0.047
3,H13-N1-C2-C3 21°; C2-C3-C4-C5 30°; C4-C5-C6-C7 15°; C8-C9-N10-H21 27°,0.049
4,H13-N1-C2-C3 161°; C2-C3-C4-C5 -35°; C4-C5-C6-C7 164°; C8-C9-N10-H21 -156°,0.128

N/C=C\C=C/c1ccc([N+](=O)[O-])cc1

conformer,shape,energy above the lowest (eV)
1,H15-N1-C2-C3 25°; C2-C3-C4-C5 -171°; C4-C5-C6-C7 -148°; C8-C9-N10-O11 180°,0.000
2,H15-N1-C2-C3 -154°; C2-C3-C4-C5 -171°; C4-C5-C6-C7 -147°; C8-C9-N10-O11 -179°,0.005
3,H15-N1-C2-C3 -16°; C2-C3-C4-C5 -41°; C4-C5-C6-C7 -19°; C8-C9-N10-O11 1°,0.031

Br/C=C/C=C/C1CCC1

conformer,shape,energy above the lowest (eV)
1,C2-C3-C4-C5 -180°; C4-C5-C6-C7 -129°,0.000
2,C2-C3-C4-C5 -180°; C4-C5-C6-C7 52°,0.083
3,C2-C3-C4-C5 -36°; C4-C5-C6-C7 -128°,0.127
4,C2-C3-C4-C5 180°; C4-C5-C6-C7 -50°,0.159
5,C2-C3-C4-C5 -36°; C4-C5-C6-C7 -55°,0.215

Br/C=C\C=C/C1CCC1

conformer,shape,energy above the lowest (eV)
1,C2-C3-C4-C5 178°; C4-C5-C6-C7 129°,0.000
2,C2-C3-C4-C5 180°; C4-C5-C6-C7 178°,0.079
3,C2-C3-C4-C5 180°; C4-C5-C6-C7 -54°,0.123
4,C2-C3-C4-C5 60°; C4-C5-C6-C7 128°,0.141

Br/C=C\C=C\C1CCC1

conformer,shape,energy above the lowest (eV)
1,C2-C3-C4-C5 180°; C4-C5-C6-C7 -128°,0.000
2,C2-C3-C4-C5 180°; C4-C5-C6-C7 -52°,0.077
3,C2-C3-C4-C5 -180°; C4-C5-C6-C7 51°,0.150
4,C2-C3-C4-C5 -13°; C4-C5-C6-C7 -126°,0.176
5,C2-C3-C4-C5 9°; C4-C5-C6-C7 -119°,0.201

Br/C=C/C=C/[C@H]1CO1

conformer,shape,energy above the lowest (eV)
1,C2-C3-C4-C5 180°; C4-C5-C6-C7 152°,0.000
2,C2-C3-C4-C5 180°; C4-C5-C6-C7 -69°,0.016
3,C2-C3-C4-C5 -37°; C4-C5-C6-C7 -69°,0.143
4,C2-C3-C4-C5 36°; C4-C5-C6-C7 -69°,0.151
5,C2-C3-C4-C5 -36°; C4-C5-C6-C7 86°,0.262